# Calculated isomers (isolated molecules, 298.15 K)

## C16H11N7O (±1 kcal/mol)

isomer: enthalpy above the lowest of these (kcal/mol)
C#Cc1ccc2c(Oc3nnn[nH]3)nc3c(NC)cccc3c2n1: 0.0
C=Cn1ccc(C(=O)c2ncn(C#C/N=N/c3ccccc3)n2)n1: 65.5

## C8H11F3O4S (±0.3 kcal/mol)

C=C[C@H](OC/C=C/OC(F)(F)F)S(C)(=O)=O: 0.0
C=C[C@H](OC/C=C\OC(F)(F)F)S(C)(=O)=O: 2.2

## C4H3F3N4O (±0.5 kcal/mol)

O/N=C/c1nn[nH]c1C(F)(F)F: 21.1
CC(=O)c1nnn(C(F)(F)F)n1: 0.0

## C4H7N3O4 (±0.2 kcal/mol)

NC(=O)O[C@H]([C@@H]1CN1)[N+](=O)[O-]: 0.0
NC(=O)O[C@H]([C@H]1CN1)[N+](=O)[O-]: 0.9

## C8H13FO2 (±0.2 kcal/mol)

CC(C)CC(=O)/C=C(\O)CF: 0.0
CC(C)CC(=O)/C=C(/O)CF: 7.0

## C7H8O2 (±0.4 kcal/mol)

CC#CC(=O)C(=O)CC: 0.0
C#C[C@H]1C[C@H](C=O)CO1: 13.5
C1=C([C@H]2CO2)[C@H]1[C@H]1CO1: 69.9

## C8H14O2S (±0.2 kcal/mol)

C[S@](=O)[C@H](O)/C=C/C1CCC1: 0.0
C[S@](=O)[C@@H](O)/C=C\C1CCC1: 2.1
C[S@](=O)[C@H](O)/C=C\C1CCC1: 0.9
C[S@](=O)[C@@H](O)/C=C/C1CCC1: 0.8

## C11H14OS (±0.2 kcal/mol)

COC/C=C\c1cccc(SC)c1: 0.8
COC/C=C/c1cccc(SC)c1: 0.0